Conformers (computed, gas phase, atoms numbered as in the SMILES, hydrogens last, from a machine-learned potential, ±0.004 eV)

O=C(O)CCOCOCOc1ccccc1

| conformer | shape | relative energy (eV) |
| --- | --- | --- |
| 1 | O1-C2-O3-H17 0°; O1-C2-C4-C5 -28°; C2-C4-C5-O6 -69°; C4-C5-O6-C7 170°; C5-O6-C7-O8 68° | 0.000 |
| 2 | O1-C2-O3-H17 7°; O1-C2-C4-C5 -70°; C2-C4-C5-O6 -73°; C4-C5-O6-C7 168°; C5-O6-C7-O8 -79° | 0.003 |
| 3 | O1-C2-O3-H17 1°; O1-C2-C4-C5 -117°; C2-C4-C5-O6 53°; C4-C5-O6-C7 81°; C5-O6-C7-O8 -75° | 0.014 |
| 4 | O1-C2-O3-H17 1°; O1-C2-C4-C5 -118°; C2-C4-C5-O6 52°; C4-C5-O6-C7 86°; C5-O6-C7-O8 -71° | 0.087 |
| 5 | O1-C2-O3-H17 0°; O1-C2-C4-C5 -28°; C2-C4-C5-O6 -69°; C4-C5-O6-C7 -178°; C5-O6-C7-O8 68° | 0.116 |

O=C(O)CCOCOC[SiH3]

| conformer | shape | relative energy (eV) |
| --- | --- | --- |
| 1 | O1-C2-O3-H11 1°; O1-C2-C4-C5 25°; C2-C4-C5-O6 68°; C4-C5-O6-C7 -174°; C5-O6-C7-O8 64° | 0.000 |
| 2 | O1-C2-O3-H11 -1°; O1-C2-C4-C5 25°; C2-C4-C5-O6 84°; C4-C5-O6-C7 -69°; C5-O6-C7-O8 80° | 0.048 |
| 3 | O1-C2-O3-H11 1°; O1-C2-C4-C5 -12°; C2-C4-C5-O6 -61°; C4-C5-O6-C7 -53°; C5-O6-C7-O8 85° | 0.087 |
| 4 | O1-C2-O3-H11 1°; O1-C2-C4-C5 -122°; C2-C4-C5-O6 56°; C4-C5-O6-C7 91°; C5-O6-C7-O8 -68° | 0.122 |
| 5 | O1-C2-O3-H11 1°; O1-C2-C4-C5 37°; C2-C4-C5-O6 64°; C4-C5-O6-C7 88°; C5-O6-C7-O8 -71° | 0.139 |

O=C(O)COCOCC1CCC1

| conformer | shape | relative energy (eV) |
| --- | --- | --- |
| 1 | O1-C2-O3-H13 0°; O1-C2-C4-O5 5°; C2-C4-O5-C6 -77°; C4-O5-C6-O7 -65°; O5-C6-O7-C8 -69° | 0.000 |
| 2 | O1-C2-O3-H13 -179°; O1-C2-C4-O5 178°; C2-C4-O5-C6 177°; C4-O5-C6-O7 -63°; O5-C6-O7-C8 -70°; hydrogen bond O3-H···O5 1.92 Å | 0.020 |
| 3 | O1-C2-O3-H13 179°; O1-C2-C4-O5 -179°; C2-C4-O5-C6 -178°; C4-O5-C6-O7 65°; O5-C6-O7-C8 70°; hydrogen bond O3-H···O5 1.92 Å | 0.028 |
| 4 | O1-C2-O3-H13 -178°; O1-C2-C4-O5 -170°; C2-C4-O5-C6 94°; C4-O5-C6-O7 66°; O5-C6-O7-C8 69°; hydrogen bond O3-H···O5 1.98 Å | 0.052 |
| 5 | O1-C2-O3-H13 179°; O1-C2-C4-O5 171°; C2-C4-O5-C6 -97°; C4-O5-C6-O7 -66°; O5-C6-O7-C8 -70°; hydrogen bond O3-H···O5 1.98 Å | 0.087 |

O=C(O)COCOCCF

| conformer | shape | relative energy (eV) |
| --- | --- | --- |
| 1 | O1-C2-O3-H11 0°; O1-C2-C4-O5 8°; C2-C4-O5-C6 -77°; C4-O5-C6-O7 -64°; O5-C6-O7-C8 -67° | 0.000 |
| 2 | O1-C2-O3-H11 0°; O1-C2-C4-O5 6°; C2-C4-O5-C6 -77°; C4-O5-C6-O7 -68°; O5-C6-O7-C8 -67° | 0.019 |
| 3 | O1-C2-O3-H11 -176°; O1-C2-C4-O5 -146°; C2-C4-O5-C6 -90°; C4-O5-C6-O7 86°; O5-C6-O7-C8 72°; hydrogen bond O3-H···O7 1.75 Å | 0.085 |
| 4 | O1-C2-O3-H11 -180°; O1-C2-C4-O5 -179°; C2-C4-O5-C6 -180°; C4-O5-C6-O7 -65°; O5-C6-O7-C8 -67°; hydrogen bond O3-H···O5 1.94 Å | 0.088 |
| 5 | O1-C2-O3-H11 -180°; O1-C2-C4-O5 -178°; C2-C4-O5-C6 -178°; C4-O5-C6-O7 -65°; O5-C6-O7-C8 -70°; hydrogen bond O3-H···O5 1.93 Å | 0.115 |

O=C(O)COCOCO

| conformer | shape | relative energy (eV) |
| --- | --- | --- |
| 1 | O1-C2-O3-H10 0°; O1-C2-C4-O5 4°; C2-C4-O5-C6 -80°; C4-O5-C6-O7 161°; O5-C6-O7-C8 -64°; hydrogen bond O9-H···O1 1.95 Å | 0.000 |
| 2 | O1-C2-O3-H10 1°; O1-C2-C4-O5 154°; C2-C4-O5-C6 159°; C4-O5-C6-O7 -67°; O5-C6-O7-C8 -63° | 0.009 |
| 3 | O1-C2-O3-H10 -178°; O1-C2-C4-O5 177°; C2-C4-O5-C6 -111°; C4-O5-C6-O7 67°; O5-C6-O7-C8 89°; hydrogen bond O3-H···O9 2.21 Å; hydrogen bond O3-H···O5 1.99 Å | 0.016 |
| 4 | O1-C2-O3-H10 -179°; O1-C2-C4-O5 180°; C2-C4-O5-C6 180°; C4-O5-C6-O7 -66°; O5-C6-O7-C8 -74°; hydrogen bond O3-H···O5 1.93 Å | 0.034 |

O=C(O)COCOCc1cccs1

| conformer | shape | relative energy (eV) |
| --- | --- | --- |
| 1 | O1-C2-O3-H14 0°; O1-C2-C4-O5 14°; C2-C4-O5-C6 94°; C4-O5-C6-O7 -63°; O5-C6-O7-C8 -74° | 0.000 |
| 2 | O1-C2-O3-H14 1°; O1-C2-C4-O5 8°; C2-C4-O5-C6 -79°; C4-O5-C6-O7 -65°; O5-C6-O7-C8 -62° | 0.014 |
| 3 | O1-C2-O3-H14 -1°; O1-C2-C4-O5 -6°; C2-C4-O5-C6 77°; C4-O5-C6-O7 66°; O5-C6-O7-C8 64° | 0.031 |
| 4 | O1-C2-O3-H14 6°; O1-C2-C4-O5 -140°; C2-C4-O5-C6 77°; C4-O5-C6-O7 -65°; O5-C6-O7-C8 -74° | 0.054 |
| 5 | O1-C2-O3-H14 0°; O1-C2-C4-O5 -19°; C2-C4-O5-C6 -91°; C4-O5-C6-O7 61°; O5-C6-O7-C8 75° | 0.072 |